# Bond lengths and angles (computed, gas phase, atoms numbered as in the SMILES, hydrogens last)

## FC(F)(F)O[C@H]1CC[C@@H](OC(F)(F)F)CC1

bond: length (Å)
- F1-C2: 1.342
- C2-F3: 1.342
- C2-F4: 1.321
- C2-O5: 1.332
- O5-C6: 1.449
- C6-C7: 1.517
- C7-C8: 1.526
- C8-C9: 1.517
- C9-O10: 1.455
- O10-C11: 1.333
- C11-F12: 1.321
- C11-F13: 1.341
- C11-F14: 1.341
- C9-C15: 1.519
- C15-C16: 1.526
- C16-C6: 1.515

angle: value (degrees)
- F1-C2-F3: 106.0
- F1-C2-F4: 108.2
- F1-C2-O5: 112.9
- F3-C2-F4: 108.1
- F3-C2-O5: 112.7
- F4-C2-O5: 108.7
- C2-O5-C6: 115.8
- O5-C6-C7: 109.3
- O5-C6-C16: 107.0
- C7-C6-C16: 111.6
- C6-C7-C8: 110.2
- C7-C8-C9: 111.6
- C8-C9-O10: 106.8
- C8-C9-C15: 111.8

## FC(F)(F)O[C@H]1CC[C@H](OC(F)(F)F)CC1

bond: length (Å)
- F1-C2: 1.341
- C2-F3: 1.342
- C2-F4: 1.320
- C2-O5: 1.333
- O5-C6: 1.448
- C6-C7: 1.517
- C7-C8: 1.526
- C8-C9: 1.517
- C9-O10: 1.448
- O10-C11: 1.333
- C11-F12: 1.342
- C11-F13: 1.320
- C11-F14: 1.341
- C9-C15: 1.515
- C15-C16: 1.526
- C16-C6: 1.515

angle: value (degrees)
- F1-C2-F3: 106.1
- F1-C2-F4: 108.2
- F1-C2-O5: 112.6
- F3-C2-F4: 108.3
- F3-C2-O5: 112.8
- F4-C2-O5: 108.7
- C2-O5-C6: 115.6
- O5-C6-C7: 109.3
- O5-C6-C16: 107.3
- C7-C6-C16: 111.6
- C6-C7-C8: 110.4
- C7-C8-C9: 110.4
- C8-C9-O10: 109.3
- C8-C9-C15: 111.7

## NCN(c1noc(Br)n1)c1c(F)cc(F)cc1OC(=O)O

bond: length (Å)
- N1-C2: 1.431
- C2-N3: 1.481
- N3-C4: 1.359
- C4:N5: 1.316
- N5:O6: 1.419
- O6:C7: 1.325
- C7-Br8: 1.844
- C7:N9: 1.288
- N3-C10: 1.405
- C10:C11: 1.393
- C11-F12: 1.336
- C11:C13: 1.382
- C13:C14: 1.382
- C14-F15: 1.337
- C14:C16: 1.382
- C16:C17: 1.382
- C17-O18: 1.388
- O18-C19: 1.341
- C19=O20: 1.199
- C19-O21: 1.331
- N9:C4: 1.380
- C17:C10: 1.395

angle: value (degrees)
- N1-C2-N3: 116.7
- C2-N3-C4: 118.3
- C2-N3-C10: 121.2
- C4-N3-C10: 120.1
- N3-C4-N5: 122.3
- N3-C4-N9: 122.4
- N5-C4-N9: 115.3
- C4-N5-O6: 102.5
- N5-O6-C7: 105.3
- O6-C7-Br8: 117.0
- O6-C7-N9: 116.1
- Br8-C7-N9: 126.8
- C7-N9-C4: 100.7
- N3-C10-C11: 120.7